## Reaction enthalpies from bond strengths (calculated, isolated molecules, 298.15 K, bond dissociation enthalpies in kJ/mol, ±2 kJ/mol)

COC(C)=NCc1ccccc1 + OO (hydrogen peroxide) -> OCc1ccccc1 (benzyl alcohol) + COC(C)=NO
Broken: C-N in COC(C)=NCc1ccccc1 281.6, O-O in OO (hydrogen peroxide) 209.5
Formed: C-O in OCc1ccccc1 (benzyl alcohol) 340.2, N-O in COC(C)=NO 262.0
ΔH = 491.1 - 602.2 = -111.1 kJ/mol